## Bonds broken and formed (calculated, isolated molecules, 298.15 K, bond dissociation enthalpies in kcal/mol, machine-learned potential, ±0.6 kcal/mol)

C#Cc1cc(OC(C)=O)nc(C(C)=O)c1 + Br (hydrogen bromide) → CC(=O)Br + C#Cc1cc(O)nc(C(C)=O)c1: ΔH 1.7 kcal/mol
  broken: C-O in C#Cc1cc(OC(C)=O)nc(C(C)=O)c1 81.3, Br-H in Br (hydrogen bromide) 87.2
  formed: C-Br in CC(=O)Br 69.3, O-H in C#Cc1cc(O)nc(C(C)=O)c1 97.5

NC(Cl)COC(F)(F)F + OO (hydrogen peroxide) → OC(Cl)COC(F)(F)F + NO (hydroxylamine): ΔH -19.8 kcal/mol
  broken: C-N in NC(Cl)COC(F)(F)F 89.9, O-O in OO (hydrogen peroxide) 50.1
  formed: C-O in OC(Cl)COC(F)(F)F 96.2, N-O in NO (hydroxylamine) 63.6

CC(=O)Nc1cncc(-c2ccccc2)c1 + ClCl (chlorine) → CC(=O)Nc1cnc(Cl)c(-c2ccccc2)c1 + Cl (hydrogen chloride): ΔH -28.5 kcal/mol
  broken: C-H in CC(=O)Nc1cncc(-c2ccccc2)c1 107.7, Cl-Cl in ClCl (chlorine) 57.8
  formed: C-Cl in CC(=O)Nc1cnc(Cl)c(-c2ccccc2)c1 91.0, H-Cl in Cl (hydrogen chloride) 103.0